A distorted molecule: calculated positions (Å), relaxed positions (Å), forces (eV/Å, ±0.009) and work on the way back, half of force times distance (eV); atoms in the order of the SMILES, hydrogens last

CC/C(C)=C/C(C)(C)C

27
positions, relaxed positions, forces, work
C -0.996 -0.015 -3.203 -1.063 0.138 -3.245 0.708 7.700 -2.959 0.627
C -1.396 0.767 -1.960 -1.327 0.870 -1.931 5.701 3.260 0.481 0.372
C -0.790 0.194 -0.715 -0.803 0.130 -0.727 -1.636 -3.851 -1.562 0.143
C -1.347 -1.238 -0.607 -1.433 -1.217 -0.501 -5.231 5.349 6.082 0.603
C 0.174 0.673 0.006 0.156 0.684 0.027 3.648 2.375 0.910 -0.010
C 1.097 -0.026 1.253 0.862 0.147 1.260 -20.559 18.435 2.260 4.018
C 1.826 0.990 1.610 1.973 1.133 1.627 11.618 9.544 2.037 1.554
C -0.041 0.108 2.534 -0.097 0.053 2.450 -1.230 -4.064 -1.489 0.209
C 1.525 -1.071 0.965 1.513 -1.214 0.997 1.253 -23.861 2.542 1.739
H 0.033 -0.054 -3.484 0.006 -0.026 -3.382 0.796 -0.457 0.705 0.019
H -1.363 0.655 -4.269 -1.431 0.715 -4.093 0.699 -1.406 2.996 0.198
H -1.514 -0.805 -3.388 -1.556 -0.833 -3.267 -2.773 -5.373 -0.542 0.101
H -0.854 1.863 -1.890 -0.874 1.861 -1.970 -1.724 -2.165 -1.043 0.061
H -2.396 0.854 -1.816 -2.406 1.016 -1.817 -2.999 0.368 0.021 0.045
H -1.014 -1.953 -1.124 -1.047 -1.950 -1.211 3.106 -5.025 -4.731 0.147
H -2.475 -1.143 -0.819 -2.510 -1.154 -0.664 1.492 -0.268 -0.036 -0.027
H -1.396 -1.667 0.420 -1.265 -1.603 0.498 0.387 0.592 -0.361 0.030
H 0.658 1.710 -0.341 0.488 1.672 -0.284 -1.275 -2.069 0.860 0.172
H 2.424 0.707 2.562 2.512 0.791 2.512 -0.520 0.625 -1.239 0.034
H 2.783 1.261 0.751 2.688 1.234 0.809 -2.010 -1.244 1.971 0.169
H 1.626 2.137 1.721 1.560 2.120 1.840 -1.112 -2.512 0.031 0.060
H -1.004 -0.612 2.309 -0.910 -0.648 2.269 2.692 0.639 0.698 0.101
H -0.692 0.976 2.561 -0.539 1.027 2.662 1.302 0.963 0.308 0.140
H 0.592 -0.236 3.415 0.440 -0.278 3.342 -1.460 0.754 -0.611 0.117
H 2.139 -1.358 1.823 2.076 -1.533 1.876 0.365 -1.103 0.214 0.091
H 2.110 -1.043 0.271 2.203 -1.149 0.155 6.706 -0.030 -8.251 0.792
H 0.744 -2.047 0.742 0.781 -1.985 0.769 2.057 2.823 0.706 0.135

Sum of the work: 11.640 eV. Energy above the relaxed shape: 10.647 eV